Heats of reaction, calculated (gas phase, 298.15 K, ±0.8 kcal/mol)

{"reaction": "c1coc(C2CCC(C3CO3)C2)c1 + ClCl = Clc1ccc(C2CCC(C3CO3)C2)o1 + Cl", "heat_of_reaction_kcal_per_mol": -26.9}
{"reaction": "c1coc(C2CCC(C3CO3)C2)c1 + ClCl = ClC1(C2CCC(c3ccco3)C2)CO1 + Cl", "heat_of_reaction_kcal_per_mol": -32.5}
{"reaction": "c1coc(C2CCC(C3CO3)C2)c1 + O = OCC(O)C1CCC(c2ccco2)C1", "heat_of_reaction_kcal_per_mol": -22.2}
{"reaction": "c1coc(C2CCC(C3CO3)C2)c1 + ClCl = Clc1coc(C2CCC(C3CO3)C2)c1 + Cl", "heat_of_reaction_kcal_per_mol": -26.2}
{"reaction": "c1coc(C2CCC(C3CO3)C2)c1 + O[N+](=O)[O-] = O=[N+]([O-])c1ccc(C2CCC(C3CO3)C2)o1 + O", "heat_of_reaction_kcal_per_mol": -26.8}
{"reaction": "c1coc(C2CCC(C3CO3)C2)c1 + O[N+](=O)[O-] = O=[N+]([O-])c1ccoc1C1CCC(C2CO2)C1 + O", "heat_of_reaction_kcal_per_mol": -28.4}
{"reaction": "c1coc(C2CCC(C3CO3)C2)c1 + ClCl = ClC1CC(c2ccco2)CC1C1CO1 + Cl", "heat_of_reaction_kcal_per_mol": -31.9}
{"reaction": "c1coc(C2CCCC2)c1 + ClCl = Clc1ccoc1C1CCCC1 + Cl", "heat_of_reaction_kcal_per_mol": -27.1}
{"reaction": "c1coc(C2CCCC2)c1 + ClCl = ClC1(c2ccco2)CCCC1 + Cl", "heat_of_reaction_kcal_per_mol": -31.6}
{"reaction": "c1coc(C2CCCC2)c1 + ClCl = ClC1CCCC1c1ccco1 + Cl", "heat_of_reaction_kcal_per_mol": -31.9}
{"reaction": "c1coc(C2CCCC2)c1 + ClCl = Clc1ccc(C2CCCC2)o1 + Cl", "heat_of_reaction_kcal_per_mol": -26.9}
{"reaction": "c1coc(C2CCCC2)c1 + O[N+](=O)[O-] = O=[N+]([O-])c1ccc(C2CCCC2)o1 + O", "heat_of_reaction_kcal_per_mol": -26.9}
{"reaction": "c1coc(C2CCCC2)c1 + O[N+](=O)[O-] = O=[N+]([O-])c1ccoc1C1CCCC1 + O", "heat_of_reaction_kcal_per_mol": -28.6}